## Reaction energies (computed, gas phase, 298.15 K, ±0.7 kcal/mol)

| reaction | type | ΔH (kcal/mol) | ΔG (kcal/mol) | log10 K |
| --- | --- | --- | --- | --- |
| C=C(C=Cc1ccc([N+](=O)[O-])cc1)C1CCC1 + hydrogen chloride (Cl) = O=[N+]([O-])c1ccc(C=CC(CCl)C2CCC2)cc1 | addition of hydrogen chloride to the C=C bond | -9.8 | 0.6 | -0.4 |
| C=C(C=Cc1ccco1)SC + bromine (BrBr) = CSC(Br)(C=Cc1ccco1)CBr | addition of bromine to the C=C bond | -22.2 | -10.2 | 7.5 |
| C=C(C=Cc1cccs1)[Si](C)(C)C + hydrogen chloride (Cl) = C=C(C(Cl)Cc1cccs1)[Si](C)(C)C | addition of hydrogen chloride to the C=C bond | -9.4 | 2.2 | -1.6 |
| C=C(C=Cc1ccncc1)c1ccc(Cl)cc1 + water (O) = C=C(CC(O)c1ccncc1)c1ccc(Cl)cc1 | addition of water to the C=C bond | -5.2 | 6.4 | -4.7 |
| C=C(Cl)C=CC(F)(F)F + hydrogen bromide (Br) = FC(F)(F)C=CC(Cl)CBr | addition of hydrogen bromide to the C=C bond | -11.9 | -1.4 | 1.0 |
| C=C(Cl)C=CC(F)F + hydrogen chloride (Cl) = C=C(Cl)C(Cl)CC(F)F | addition of hydrogen chloride to the C=C bond | -12.4 | -1.6 | 1.2 |
| C=C(Cl)C=CC1CO1 + chlorine (ClCl) = C=C(Cl)C=CC1OC1Cl + hydrogen chloride (Cl) | chlorination of a saturated carbon | -30.6 | -30.0 | 22.0 |
| C=C(Cl)C=Cc1ccc(Cl)cc1 + hydrogen ([H][H]) = C=C(Cl)CCc1ccc(Cl)cc1 | hydrogenation of the C=C bond | -24.1 | -15.3 | 11.2 |
| C=C(O)C=CCC#N + hydrogen bromide (Br) = C=C(O)C(Br)CCC#N | addition of hydrogen bromide to the C=C bond | -13.5 | -2.4 | 1.8 |
| C=C(O)C=COC + hydrogen chloride (Cl) = COC=CC(C)(O)Cl | addition of hydrogen chloride to the C=C bond | -11.4 | -1.2 | 0.9 |
| C=C(O)C=Cc1ccc([N+](=O)[O-])cc1 + hydrogen bromide (Br) = O=[N+]([O-])c1ccc(C=CC(O)CBr)cc1 | addition of hydrogen bromide to the C=C bond | -8.5 | 2.3 | -1.7 |
| C=C([SiH3])C=CCC(=O)O + bromine (BrBr) = C=C([SiH3])C(Br)C(Br)CC(=O)O | addition of bromine to the C=C bond | -24.2 | -12.3 | 9.0 |